Geometry, computed (gas phase, Å, at the energy minimum)

35
C10H15N5O4S
H 2.376 -0.110 -0.797
C -2.951 -1.266 0.077
H 3.521 0.451 1.983
H 1.461 -1.857 0.656
H 1.486 1.824 1.365
C -0.122 -0.358 0.442
C 1.217 4.151 -0.251
O -1.007 -1.446 2.335
N -1.895 -3.529 -3.789
H 1.245 4.331 0.822
H 4.285 0.900 0.457
C -1.750 -1.552 -0.811
H 4.096 -0.802 0.883
H 0.191 3.997 -0.577
H -0.948 0.483 2.091
O -3.605 -0.176 -0.322
H -4.403 -0.112 0.219
N -0.540 -1.205 -0.666
C 3.623 0.178 0.931
C 1.492 1.474 0.326
O -1.159 -2.807 -2.812
O -3.335 -2.023 0.933
N -3.102 -3.460 -3.476
C -2.093 -2.371 -1.984
N -3.293 -2.730 -2.324
C 2.263 0.153 0.260
H 0.045 1.046 -1.202
H 1.328 -0.722 1.994
H 1.622 5.019 -0.765
C 1.275 -0.816 0.908
H -0.706 1.742 0.232
N -1.131 -0.310 1.488
C 0.084 1.074 -0.113
S 2.263 2.750 -0.685
H -1.834 -1.922 2.170
SMILES: CS[C@H]1C[C@](/N=C(\C(=O)O)c2nnno2)(NO)C[C@@H]1C

37
C12H18N4O2S
C 3.216 -1.019 -0.124
C -0.692 0.857 -1.441
C -4.482 -0.366 2.420
C -1.497 0.608 0.956
N -3.750 -0.306 1.332
H 1.153 0.917 -0.308
H 1.357 1.029 -2.061
H 0.720 -1.328 -2.301
H -0.989 0.496 -2.431
S -1.068 2.639 -1.544
C 0.219 3.434 -0.562
C 1.027 -0.965 -1.315
H -0.021 4.495 -0.599
C 0.790 0.545 -1.263
H 4.915 -1.879 -1.198
C 4.669 -1.413 -0.246
N -3.910 0.172 3.543
H -1.593 -1.766 -1.485
H 0.208 3.093 0.468
H 4.908 -2.100 0.563
H -2.639 0.253 -0.765
H 1.201 3.283 -1.001
C -2.750 0.587 3.102
H 0.368 -2.760 -0.331
N -2.622 0.315 1.777
C -1.295 -1.400 -0.499
H 2.892 -1.703 -2.008
O -0.563 1.174 1.459
H -5.463 -0.807 2.416
N 2.445 -1.290 -1.211
H 0.497 -1.356 0.722
C -1.604 0.110 -0.460
H 5.278 -0.521 -0.114
O 2.777 -0.495 0.885
H -1.974 1.076 3.663
C 0.184 -1.687 -0.268
H -1.915 -1.922 0.229
SMILES: CS[C@H]1C[C@@H](NC(C)=O)CC[C@H]1C(=O)n1cncn1

37
C12H18N4O2S
H 1.705 -0.971 0.821
C -0.404 -0.833 1.195
C 0.917 0.582 -0.418
O 3.269 0.397 -0.854
C 3.601 3.172 -1.116
H -3.801 -4.976 0.576
C 0.307 2.102 2.414
C 2.302 1.098 -0.709
H 0.644 2.757 3.215
C 0.946 -0.189 0.907
C -0.842 -1.732 0.047
H -1.157 -0.050 1.337
C 0.471 -0.335 -1.565
N -2.123 -2.332 0.365
H 4.538 2.664 -1.256
S 1.565 0.817 2.285
H -1.646 -0.171 -1.183
H -1.185 -1.628 -2.066
H 0.429 0.234 -2.495
N 1.427 3.393 -0.714
H -0.661 1.692 2.689
C -2.544 -3.475 -0.238
C -0.886 -0.955 -1.264
H -4.535 -4.034 -0.714
H 0.226 1.420 -0.338
H 0.233 2.684 1.497
H 1.498 5.473 -0.879
N 2.450 2.501 -0.848
H -2.742 -1.857 0.998
N 3.376 4.461 -1.165
H 1.220 -1.118 -1.698
H -0.341 -1.403 2.122
C 2.033 4.541 -0.913
H -4.392 -3.337 0.912
O -1.858 -4.066 -1.054
C -3.908 -3.972 0.172
H -0.130 -2.553 -0.066
SMILES: CS[C@H]1C[C@@H](NC(C)=O)CC[C@@H]1C(=O)n1cncn1

32
C8H12F3N7S2
N 5.328 -0.314 -0.770
H -1.959 1.523 -0.072
H -1.713 1.064 -2.463
S 0.142 2.637 -0.036
N -1.474 -0.544 1.303
C 2.967 -0.570 -0.530
C 1.276 -0.441 1.904
F 0.806 0.579 2.611
S 4.020 0.757 -0.722
F 0.856 -1.578 2.464
N 4.936 -1.519 -0.660
F 2.601 -0.413 2.007
N -2.420 -1.158 -1.291
H -0.568 2.490 2.269
C -0.946 1.256 -0.373
C 0.810 -0.382 0.441
H -1.606 3.586 1.319
C -0.660 -0.194 0.170
H -3.445 -2.714 -0.596
N 1.593 -0.459 -0.553
H -2.223 -3.154 -1.595
C -0.586 3.253 1.496
C -0.914 0.715 -1.811
N -2.486 -2.518 -0.847
N 3.600 -1.716 -0.532
H -2.439 -0.386 1.039
H 0.016 4.101 1.812
H -1.405 -1.538 1.491
H -0.348 -1.452 -1.680
H -2.767 -1.068 -2.240
H 0.049 0.873 -2.289
C -1.042 -0.716 -1.266
SMILES: CS[C@H]1C[C@H](NN)[C@@]1(N)/C(=N/c1nnns1)C(F)(F)F

32
C8H12F3N7S2
H -1.793 -0.304 -0.595
H -0.873 -3.575 -2.447
C 1.115 1.144 -0.636
C -1.236 -2.885 -1.689
C 0.531 -0.440 1.433
S 0.016 -1.607 -1.498
N 0.778 0.166 2.712
F 3.253 2.144 -0.900
N -1.963 1.307 -4.162
N -0.759 1.564 0.877
F 3.140 0.371 0.303
H -1.239 2.062 0.135
N -2.352 1.733 -3.021
H -1.384 -3.426 -0.757
C -0.750 -1.268 1.166
H -0.086 0.568 3.058
S -0.316 0.992 -4.164
C 0.088 0.526 0.297
H 0.537 -1.284 4.112
H -0.189 2.222 1.397
C 2.488 1.480 -0.051
H 1.845 -0.322 4.311
F 2.335 2.236 1.041
N -1.398 1.821 -2.065
N 0.969 1.515 -1.847
C -0.229 1.430 -2.523
C -0.818 -0.625 -0.235
H -0.660 -2.350 1.206
H -2.176 -2.450 -2.022
N 1.289 -0.810 3.624
H 1.412 -1.007 1.151
H -1.576 -0.929 1.789
SMILES: CS[C@H]1C[C@H](NN)[C@@]1(N)/C(=N\c1nnns1)C(F)(F)F

51
C16H31N3S
C 2.056 0.473 -1.931
C 0.195 -0.463 0.273
S 1.925 0.823 2.200
H 1.725 -1.753 2.339
H -1.890 -0.793 3.090
H -1.350 1.600 0.278
H 1.674 3.187 1.808
H 2.195 1.454 -4.202
H 2.913 0.138 -2.538
C -1.566 -0.887 -1.654
H 0.803 1.588 0.287
C 2.461 0.452 -0.461
H 0.640 1.896 -3.963
C -0.265 -0.197 -1.204
H -0.264 -0.140 3.178
H 1.661 -2.033 -0.128
C 2.497 2.527 2.075
H 0.006 -2.573 -0.042
C 0.940 -2.350 1.869
H -1.453 -1.107 -2.718
H -1.724 -1.108 0.736
H 3.193 1.244 -0.287
N 1.700 1.849 -2.286
H -3.732 0.732 1.644
H -1.695 -1.861 -1.174
C -1.060 -0.358 1.171
C -2.868 -0.069 -1.519
H -2.675 0.975 -1.783
H 2.427 2.468 -1.952
C 0.876 -0.458 -2.189
H 2.870 2.803 3.059
H -3.555 -0.451 -2.276
C -0.345 -2.239 2.681
H 2.973 -0.483 -0.233
C 1.280 0.629 0.500
H 3.305 2.634 1.355
H -4.687 0.084 -0.406
H 1.209 -1.496 -2.144
C -1.791 0.985 1.061
C 0.733 -1.899 0.424
H -3.589 -1.143 0.190
H 0.514 -0.299 -3.207
H -0.169 -2.539 3.715
H -1.084 -2.933 2.268
N -3.226 0.891 0.784
C -3.636 -0.114 -0.195
N 1.592 2.090 -3.685
H 1.296 -3.382 1.869
H -0.453 0.877 -1.281
H -1.676 1.552 1.987
C -0.902 -0.823 2.620
SMILES: CS[C@H]1C[C@H](NN)C[C@H]2CCCNC[C@@H]3CCCC[C@]321